# Conformers of NC[C@H]1CC[C@H](CC(=O)[C@H]2CCNC2)O1 (computed, gas phase, atoms numbered as in the SMILES, hydrogens last, ±0.004 eV)

conformer: shape | energy above the lowest (eV)
1: H16-N1-C2-C3 177°; N1-C2-C3-C4 -61°; C5-C6-C7-C8 71°; C6-C7-C8-O9 1°; C7-C8-C10-C11 176° | 0.000
2: H16-N1-C2-C3 51°; N1-C2-C3-C4 -177°; C5-C6-C7-C8 70°; C6-C7-C8-O9 -1°; C7-C8-C10-C11 167° | 0.002
3: H16-N1-C2-C3 -62°; N1-C2-C3-C4 -177°; C5-C6-C7-C8 175°; C6-C7-C8-O9 -56°; C7-C8-C10-C11 168° | 0.014
4: H16-N1-C2-C3 66°; N1-C2-C3-C4 -62°; C5-C6-C7-C8 175°; C6-C7-C8-O9 -53°; C7-C8-C10-C11 -55° | 0.026
5: H16-N1-C2-C3 65°; N1-C2-C3-C4 -63°; C5-C6-C7-C8 -179°; C6-C7-C8-O9 -75°; C7-C8-C10-C11 75° | 0.036